# Reaction energies, computed (gas phase, 298.15 K, ±0.5 to 1.3 kcal/mol)

reaction: heat of reaction (kcal/mol)
Cc1cc2cscc2c(C(=O)OCN)c1C(Cl)C(F)(F)F + methane (C) ⇌ CC(F)(F)F + Cc1cc2cscc2c(C(=O)OCN)c1CCl: -7.7
Cc1cc2cscc2c(C(=O)OCN)c1C(Cl)C(F)(F)F + chlorine (ClCl) ⇌ Cc1cc2csc(Cl)c2c(C(=O)OCN)c1C(Cl)C(F)(F)F + hydrogen chloride (Cl): -22.5
Cc1cc2cscc2c(C(=O)OCN)c1C(Cl)C(F)(F)F + methane (C) ⇌ Cc1cc2cscc2c(C)c1C(Cl)C(F)(F)F + NCOC=O: 6.6
Cc1cc2cscc2c(C(=O)OCN)c1C(Cl)C(F)(F)F + water (O) ⇌ Cc1cc2cscc2c(C(=O)O)c1C(Cl)C(F)(F)F + NCO: 7.1
Cc1cc2cscc2c(C(=O)OCN)c1C(Cl)C(F)(F)F + chlorine (ClCl) ⇌ Cc1cc2c(Cl)scc2c(C(=O)OCN)c1C(Cl)C(F)(F)F + hydrogen chloride (Cl): -23.6
Cc1cc2cscc2c(C(=O)OCN)c1C(Cl)C(F)(F)F + water (O) ⇌ Cc1cc2cscc2c(C(=O)OCN)c1C(O)C(F)(F)F + hydrogen chloride (Cl): -2.7
Cc1cc2cscc2c(C(=O)OCN)c1C(Cl)C(F)(F)F + nitric acid (O[N+](=O)[O-]) ⇌ Cc1c(C(Cl)C(F)(F)F)c(C(=O)OCN)c2cscc2c1[N+](=O)[O-] + water (O): -23.5
Cc1cc2cscc2c(C(=O)OCN)c1C(Cl)C(F)(F)F + nitric acid (O[N+](=O)[O-]) ⇌ Cc1cc2c([N+](=O)[O-])scc2c(C(=O)OCN)c1C(Cl)C(F)(F)F + water (O): -25.9
Cc1cc2n[nH]nc2c(P(C)C)c1CN + nitric acid (O[N+](=O)[O-]) ⇌ Cc1c(CN)c(P(C)C)c2n[nH]nc2c1[N+](=O)[O-] + water (O): -23.8
Cc1cc2n[nH]nc2c(P(C)C)c1CN + chlorine (ClCl) ⇌ Cc1c(CN)c(P(C)C)c2n[nH]nc2c1Cl + hydrogen chloride (Cl): -27.7
Cc1cc2n[nH]nc2c(P(C)C)c1CN + chlorine (ClCl) ⇌ Cc1cc2n[nH]nc2c(P(C)C)c1C(N)Cl + hydrogen chloride (Cl): -32.1
Cc1cc2n[nH]nc2c(P(C)C)c1CN + chlorine (ClCl) ⇌ CP(C)c1c(CN)c(CCl)cc2n[nH]nc12 + hydrogen chloride (Cl): -27.8
Cc1cc[nH]c1 + nitric acid (O[N+](=O)[O-]) ⇌ Cc1c[nH]cc1[N+](=O)[O-] + water (O): -31.8
Cc1cc[nH]c1 + nitric acid (O[N+](=O)[O-]) ⇌ Cc1cc[nH]c1[N+](=O)[O-] + water (O): -32.8
Cc1cc[nH]c1 + chlorine (ClCl) ⇌ Cc1c[nH]c(Cl)c1 + hydrogen chloride (Cl): -27.4
Cc1cc[nH]c1 + chlorine (ClCl) ⇌ ClCc1cc[nH]c1 + hydrogen chloride (Cl): -28.1
Cc1cc[nH]c1C(F)F + nitric acid (O[N+](=O)[O-]) ⇌ Cc1c([N+](=O)[O-])c[nH]c1C(F)F + water (O): -30.2
Cc1cc[nH]c1C(F)F + chlorine (ClCl) ⇌ Cc1cc[nH]c1C(F)(F)Cl + hydrogen chloride (Cl): -28.8
Cc1cc[nH]c1C(F)F + chlorine (ClCl) ⇌ Cc1cc(Cl)[nH]c1C(F)F + hydrogen chloride (Cl): -26.8
Cc1cc[nH]c1C(F)F + chlorine (ClCl) ⇌ FC(F)c1[nH]ccc1CCl + hydrogen chloride (Cl): -27.3
Cc1cc[nH]c1C(F)F + chlorine (ClCl) ⇌ Cc1c(Cl)c[nH]c1C(F)F + hydrogen chloride (Cl): -27.6
Cc1ccc(C(=O)Nc2cnc(P(C)C)c(OC(F)(F)F)c2N)s1 + nitric acid (O[N+](=O)[O-]) ⇌ Cc1cc([N+](=O)[O-])c(C(=O)Nc2cnc(P(C)C)c(OC(F)(F)F)c2N)s1 + water (O): -24.7
Cc1ccc(C(=O)Nc2cnc(P(C)C)c(OC(F)(F)F)c2N)s1 + chlorine (ClCl) ⇌ CP(C)c1ncc(NC(=O)c2ccc(CCl)s2)c(N)c1OC(F)(F)F + hydrogen chloride (Cl): -25.2
Cc1ccc(C(=O)Nc2cnc(P(C)C)c(OC(F)(F)F)c2N)s1 + chlorine (ClCl) ⇌ Cc1ccc(C(=O)Nc2c(Cl)nc(P(C)C)c(OC(F)(F)F)c2N)s1 + hydrogen chloride (Cl): -31.9
Cc1ccc(C(=O)Nc2cnc(P(C)C)c(OC(F)(F)F)c2N)s1 + water (O) ⇌ CP(C)c1ncc(N)c(N)c1OC(F)(F)F + Cc1ccc(C(=O)O)s1: 2.4
Cc1ccc(C(=O)Nc2cnc(P(C)C)c(OC(F)(F)F)c2N)s1 + nitric acid (O[N+](=O)[O-]) ⇌ Cc1ccc(C(=O)Nc2c([N+](=O)[O-])nc(P(C)C)c(OC(F)(F)F)c2N)s1 + water (O): -29.5
Cc1ccc(C(=O)Nc2cnc(P(C)C)c(OC(F)(F)F)c2N)s1 + chlorine (ClCl) ⇌ Cc1ccc(C(=O)Nc2cnc(P(C)CCl)c(OC(F)(F)F)c2N)s1 + hydrogen chloride (Cl): -26.9
Cc1ccc(C(=O)Nc2cnc(P(C)C)c(OC(F)(F)F)c2N)s1 + methane (C) ⇌ CP(C)c1ncc(NC=O)c(N)c1OC(F)(F)F + Cc1ccc(C)s1: 9.6
Cc1ccc(C(=O)Nc2cnc(P(C)C)c(OC(F)(F)F)c2N)s1 + chlorine (ClCl) ⇌ Cc1sc(C(=O)Nc2cnc(P(C)C)c(OC(F)(F)F)c2N)cc1Cl + hydrogen chloride (Cl): -28.0
Cc1ccc(C(=O)Oc2ccccc2)cc1 + water (O) ⇌ Cc1ccc(C(=O)O)cc1 + phenol (Oc1ccccc1): -1.9
Cc1ccc(C(=O)Oc2ccccc2)cc1 + nitric acid (O[N+](=O)[O-]) ⇌ Cc1ccc(C(=O)Oc2cccc([N+](=O)[O-])c2)cc1 + water (O): -30.0
Cc1ccc(C(=O)Oc2ccccc2)cc1 + chlorine (ClCl) ⇌ O=C(Oc1ccccc1)c1ccc(CCl)cc1 + hydrogen chloride (Cl): -26.5
Cc1ccc(C(=O)Oc2ccccc2)cc1 + nitric acid (O[N+](=O)[O-]) ⇌ Cc1ccc(C(=O)Oc2ccccc2)c([N+](=O)[O-])c1 + water (O): -24.1
Cc1ccc(C(=O)Oc2ccccc2)cc1 + chlorine (ClCl) ⇌ Cc1ccc(C(=O)Oc2ccc(Cl)cc2)cc1 + hydrogen chloride (Cl): -29.0
Cc1ccc(C(=O)Oc2ccccc2)cc1 + chlorine (ClCl) ⇌ Cc1ccc(C(=O)Oc2cccc(Cl)c2)cc1 + hydrogen chloride (Cl): -29.0
Cc1ccc(C(=O)Oc2ccccc2)cc1 + methane (C) ⇌ Cc1ccc(C)cc1 + O=COc1ccccc1: 11.1